# Computed bond lengths and angles (gas phase, atoms numbered as in the SMILES, hydrogens last)

## O/N=C\OB(O)N1CC[C@@H]2CSCO[C@@H]2CC1

| bond | length (Å) |
| --- | --- |
| O1-N2 | 1.404 |
| N2=C3 | 1.272 |
| C3-O4 | 1.343 |
| O4-B5 | 1.389 |
| B5-O6 | 1.372 |
| B5-N7 | 1.407 |
| N7-C8 | 1.453 |
| C8-C9 | 1.528 |
| C9-C10 | 1.530 |
| C10-C11 | 1.531 |
| C11-S12 | 1.805 |
| S12-C13 | 1.833 |
| C13-O14 | 1.402 |
| O14-C15 | 1.427 |
| C15-C16 | 1.518 |
| C16-C17 | 1.532 |
| C17-N7 | 1.449 |
| C15-C10 | 1.546 |

| angle | value (degrees) |
| --- | --- |
| O1-N2-C3 | 111.3 |
| N2-C3-O4 | 123.6 |
| C3-O4-B5 | 121.7 |
| O4-B5-O6 | 117.2 |
| O4-B5-N7 | 117.3 |
| O6-B5-N7 | 125.5 |
| B5-N7-C8 | 121.7 |
| B5-N7-C17 | 122.7 |
| C8-N7-C17 | 115.3 |
| N7-C8-C9 | 114.3 |
| C8-C9-C10 | 115.1 |
| C9-C10-C11 | 108.8 |
| C9-C10-C15 | 116.0 |
| C11-C10-C15 | 109.0 |

## C=C(C#N)CO/C=C/[Si](C)(C)C

| bond | length (Å) |
| --- | --- |
| C1=C2 | 1.334 |
| C2-C3 | 1.435 |
| C3#N4 | 1.159 |
| C2-C5 | 1.510 |
| C5-O6 | 1.407 |
| O6-C7 | 1.364 |
| C7=C8 | 1.337 |
| C8-Si9 | 1.857 |
| Si9-C10 | 1.867 |
| Si9-C11 | 1.868 |
| Si9-C12 | 1.868 |

| angle | value (degrees) |
| --- | --- |
| C1-C2-C3 | 120.9 |
| C1-C2-C5 | 124.5 |
| C3-C2-C5 | 114.6 |
| C2-C3-N4 | 177.3 |
| C2-C5-O6 | 113.1 |
| C5-O6-C7 | 117.1 |
| O6-C7-C8 | 128.6 |
| C7-C8-Si9 | 122.0 |
| C8-Si9-C10 | 109.0 |
| C8-Si9-C11 | 109.6 |
| C8-Si9-C12 | 109.3 |
| C10-Si9-C11 | 110.0 |
| C10-Si9-C12 | 109.1 |
| C11-Si9-C12 | 109.8 |

## C=C[C@@H](C[C@H](C=C)C(N)=O)OC(C)=O

| bond | length (Å) |
| --- | --- |
| C1=C2 | 1.330 |
| C2-C3 | 1.493 |
| C3-C4 | 1.521 |
| C4-C5 | 1.534 |
| C5-C6 | 1.506 |
| C6=C7 | 1.331 |
| C5-C8 | 1.523 |
| C8-N9 | 1.359 |
| C8=O10 | 1.218 |
| C3-O11 | 1.456 |
| O11-C12 | 1.337 |
| C12-C13 | 1.499 |
| C12=O14 | 1.209 |

| angle | value (degrees) |
| --- | --- |
| C1-C2-C3 | 122.9 |
| C2-C3-C4 | 112.3 |
| C2-C3-O11 | 106.3 |
| C4-C3-O11 | 108.3 |
| C3-C4-C5 | 113.4 |
| C4-C5-C6 | 110.2 |
| C4-C5-C8 | 108.8 |
| C6-C5-C8 | 112.8 |
| C5-C6-C7 | 127.4 |
| C5-C8-N9 | 115.4 |
| C5-C8-O10 | 121.8 |
| N9-C8-O10 | 122.8 |
| C3-O11-C12 | 118.8 |
| O11-C12-C13 | 110.8 |

## C=C[C@H](C[C@H](C=C)C(N)=O)OC(C)=O

| bond | length (Å) |
| --- | --- |
| C1=C2 | 1.331 |
| C2-C3 | 1.492 |
| C3-C4 | 1.526 |
| C4-C5 | 1.529 |
| C5-C6 | 1.503 |
| C6=C7 | 1.331 |
| C5-C8 | 1.530 |
| C8-N9 | 1.362 |
| C8=O10 | 1.216 |
| C3-O11 | 1.450 |
| O11-C12 | 1.339 |
| C12-C13 | 1.498 |
| C12=O14 | 1.210 |

| angle | value (degrees) |
| --- | --- |
| C1-C2-C3 | 122.8 |
| C2-C3-C4 | 112.5 |
| C2-C3-O11 | 106.6 |
| C4-C3-O11 | 109.3 |
| C3-C4-C5 | 113.1 |
| C4-C5-C6 | 109.9 |
| C4-C5-C8 | 114.6 |
| C6-C5-C8 | 108.2 |
| C5-C6-C7 | 124.0 |
| C5-C8-N9 | 116.7 |
| C5-C8-O10 | 120.6 |
| N9-C8-O10 | 122.5 |
| C3-O11-C12 | 115.8 |
| O11-C12-C13 | 111.3 |